## Conformers, calculated (isolated molecules, atoms numbered as in the SMILES, hydrogens last, ±0.4 kJ/mol)

### C1CC[C@H]2CC[C@@H]3CCCN[C@]23CC1

conformer: shape | ΔE (kJ/mol)
1: differs in other angles | 0.00
2: differs in other angles | 2.39
3: differs in other angles | 15.40
4: differs in other angles | 25.46
5: differs in other angles | 27.94

### C1CC[C@H]2CC[C@@H]3CCCN[C@@]23CC1

1: C6 on C7 equatorial; C13 on C12 axial; C4 on C12 equatorial | 0.00
2: C6 on C7 equatorial; C13 on C12 axial; C4 on C12 equatorial | 10.48
3: differs in other angles | 16.54

### C1CC[C@H]2CC[C@H]3CCCN[C@H]3C[C@H]2SC1

1: C6 on C7 axial; C13 on C12 equatorial | 0.00
2: C6 on C7 equatorial; C13 on C12 axial | 3.96
3: differs in other angles | 4.04
4: differs in other angles | 5.04
5: differs in other angles | 7.01

### C1CC[C@H]2CC[C@H]3CCCN[C@H]3C[C@@H]2SC1

1: C6 on C7 axial; C13 on C12 equatorial | 0.00
2: differs in other angles | 3.90
3: differs in other angles | 7.11
4: differs in other angles | 7.82
5: differs in other angles | 9.70